# Reaction thermochemistry (calculated, isolated molecules, 298.15 K, machine-learned potential, ±4 kJ/mol)

reaction	type	reaction enthalpy (kJ/mol)
CSC1CC(OCC2CCC2)OC1C(=O)c1nnno1 + CN -> CN=C(c1nnno1)C1OC(OCC2CCC2)CC1SC + O	imine formation with methylamine	-26.1
CSC1CC(OCC2CCC2)OC1C(=O)c1nnno1 + NO -> CSC1CC(OCC2CCC2)OC1C(=NO)c1nnno1 + O	oxime formation	-55.3
CSC1CC(OCC2CCC2)OC1C(=O)c1nnno1 + [H][H] -> CSC1CC(OCC2CCC2)OC1C(O)c1nnno1	hydrogenation of the C=O bond	-92.1
CSC1CC(OCC2CCC2)OC1C(=O)c1nnno1 + [H][H] -> CCCCCOC1CC(SC)C(C(=O)c2nnno2)O1	opening of the four-membered ring with hydrogen	-137.9
CC(=O)c1ccc(N(C)C)o1 + O[N+](=O)[O-] -> CC(=O)c1oc(N(C)C)cc1[N+](=O)[O-] + O	nitration of the aromatic ring with nitric acid	-93.5
CC(=O)c1ccc(N(C)C)o1 + C -> CC=O + Cc1ccc(N(C)C)o1	exchange of groups with methane	47.6
CC(=O)c1ccc(N(C)C)o1 + C#N -> CN(C)c1ccc(C(C)(O)C#N)o1	addition of hydrogen cyanide to the carbonyl group	-21.4
CC(=O)c1ccc(N(C)C)o1 + ClCl -> CC(=O)c1ccc(N(C)CCl)o1 + Cl	chlorination of a saturated carbon	-134.2